## Heats of reaction (computed, gas phase, 298.15 K, ±0.7 kcal/mol)

reaction	type	ΔH (kcal/mol)	Gibbs energy of reaction (kcal/mol)
C=C(C)Cl + hydrogen bromide (Br) ⇌ CC(C)(Cl)Br	addition of hydrogen bromide to the C=C bond	-16.0	-5.0
NC(=O)c1nc(Cl)c[nH]1 + nitric acid (O[N+](=O)[O-]) ⇌ NC(=O)c1nc(Cl)c([N+](=O)[O-])[nH]1 + water (O)	nitration of the aromatic ring with nitric acid	-23.3	-21.9
CSCC=COc1ccccc1 + hydrogen peroxide (OO) ⇌ CS(=O)CC=COc1ccccc1 + water (O)	oxidation of the sulfur atom with hydrogen peroxide	-52.2	-50.6